# Bonds broken and formed (calculated, isolated molecules, 298.15 K, bond dissociation enthalpies in kJ/mol, ±2 kJ/mol)

O=[N+]([O-])C=CCCO + hydrogen chloride, Cl → O=[N+]([O-])C=CCCCl + water, O; broken C-O in O=[N+]([O-])C=CCCO 396.0, Cl-H in hydrogen chloride, Cl 431.1; formed C-Cl in O=[N+]([O-])C=CCCCl 352.1, O-H in water, O 496.4; ΔH 827.1 - 848.5 = -21.4 kJ/mol